Calculated positions (pm), relaxed positions (pm), forces (nN, ±0.014) and work on the way back, half of force times distance (zJ), distorted molecules. Atoms in the order of the SMILES, hydrogens last

N#CCCC(=O)/C=C\CO

{"atoms": ["N", "C", "C", "C", "C", "O", "C", "C", "C", "O", "H", "H", "H", "H", "H", "H", "H", "H", "H"],
 "positions": [[247.0, 86.6, -414.7], [228.8, 66.3, -304.7], [192.2, 51.3, -162.2], [41.2, 24.0, -152.1], [-1.2, 12.1, -2.4], [79.8, 25.9, 78.4], [-141.2, -9.4, 21.3], [-191.2, -58.2, 125.3], [-119.7, -89.2, 261.3], [-66.9, 34.5, 322.5], [216.4, 139.7, -114.3], [246.2, -31.5, -126.6], [-14.7, 110.3, -189.1], [4.1, -59.9, -208.5], [-211.7, -2.4, -71.7], [-303.4, -77.3, 132.8], [-177.9, -128.5, 335.2], [-41.2, -162.5, 232.2], [7.1, 66.3, 259.3]],
 "relaxed_positions": [[251.9, 82.9, -420.1], [226.1, 68.9, -308.3], [189.5, 51.0, -167.9], [39.8, 27.1, -153.1], [-0.8, 12.6, -8.3], [81.9, 22.7, 80.9], [-143.9, -14.0, 15.9], [-194.7, -57.6, 132.2], [-116.5, -84.1, 258.5], [-65.9, 33.9, 317.2], [219.4, 139.3, -111.7], [245.5, -32.8, -126.9], [-17.3, 109.7, -196.4], [8.7, -62.4, -207.5], [-209.9, 0.0, -68.8], [-301.4, -75.4, 135.8], [-182.0, -129.5, 332.4], [-35.8, -154.6, 236.9], [5.6, 62.3, 259.1]],
 "forces": [[0.925, 0.531, -4.269], [-1.271, -0.219, 4.598], [-2.403, -2.034, -4.02], [-0.58, 1.175, 1.733], [-3.234, -0.107, -8.882], [6.518, 0.976, 7.613], [-1.066, 2.159, -10.451], [-6.595, -4.041, 11.444], [4.181, 3.948, -4.755], [2.12, -1.139, -3.43], [0.946, 2.442, 1.94], [1.219, -1.309, 1.404], [0.059, 0.07, -0.236], [0.304, -0.697, -0.381], [2.394, 0.275, 2.702], [2.492, 0.354, -0.709], [-3.079, -1.767, 2.402], [-0.118, 0.829, 1.012], [-2.813, -1.447, 2.283]],
 "work": [[13.0], [-7.0], [15.0], [1.0], [26.0], [15.0], [25.0], [50.0], [23.0], [10.0], [3.0], [0.0], [1.0], [1.0], [6.0], [2.0], [4.0], [5.0], [5.0]]}

Sum of the work: 199 zJ. Energy above the relaxed shape: 198 zJ

CN(C)[SiH2]OCOc1ccccc1

{"atoms": ["C", "N", "C", "Si", "O", "C", "O", "C", "C", "C", "C", "C", "C", "H", "H", "H", "H", "H", "H", "H", "H", "H", "H", "H", "H", "H", "H", "H"],
 "positions": [[-35.3, -111.2, 235.4], [-36.1, -175.9, 104.5], [97.6, -200.9, 65.6], [-165.4, -203.7, 0.3], [-187.1, -83.5, -92.6], [-140.4, -29.7, -228.3], [-12.6, -37.0, -188.9], [22.5, 90.1, -93.4], [159.7, 119.6, -119.5], [203.7, 236.5, -40.9], [129.6, 332.0, 20.5], [-29.9, 278.6, 17.9], [-62.5, 170.7, -34.8], [19.8, -12.2, 202.5], [-121.0, -77.0, 244.2], [33.1, -144.7, 308.3], [112.6, -272.6, -17.8], [142.0, -267.2, 128.7], [174.9, -107.0, 18.3], [-288.6, -240.3, 87.4], [-133.0, -334.8, -91.8], [-198.1, 54.8, -224.0], [-155.0, -108.6, -285.3], [229.9, 67.7, -170.4], [317.9, 269.3, -30.9], [167.1, 384.2, 78.9], [-96.1, 326.0, 106.3], [-171.7, 138.1, -40.1]],
 "relaxed_positions": [[-30.0, -103.5, 222.6], [-26.2, -185.9, 103.2], [108.5, -212.3, 56.9], [-163.1, -209.3, 6.4], [-214.0, -82.3, -87.5], [-147.7, -42.3, -203.2], [-10.0, -20.2, -183.3], [26.6, 90.1, -110.8], [163.0, 118.7, -109.9], [210.3, 227.7, -38.4], [122.2, 309.2, 32.3], [-13.4, 280.0, 30.6], [-62.5, 170.4, -40.2], [13.8, -4.7, 204.9], [-132.7, -89.8, 255.9], [25.7, -151.4, 303.5], [106.2, -273.1, -33.4], [164.9, -266.4, 133.3], [162.1, -119.7, 34.2], [-279.0, -230.4, 93.8], [-132.4, -321.5, -84.6], [-195.1, 49.2, -239.0], [-151.8, -120.0, -279.4], [229.8, 54.9, -166.1], [316.2, 249.3, -38.4], [159.1, 394.1, 88.0], [-82.7, 342.1, 85.6], [-167.8, 147.0, -37.5]],
 "forces": [[12.935, 2.045, -8.06], [1.892, -1.567, 1.438], [2.911, 2.338, -7.598], [-0.33, -6.947, 1.305], [-6.502, 3.814, -3.125], [1.927, -3.307, 12.05], [5.584, 8.282, 0.043], [10.156, -7.969, -11.078], [-5.865, 5.724, 7.524], [5.742, 0.855, -1.91], [-17.933, -20.149, -15.13], [7.833, 16.373, 12.061], [-11.486, -7.987, -3.242], [-0.968, -1.573, 1.78], [-13.057, 3.967, 4.241], [-0.315, -2.068, 1.782], [-1.868, 0.98, -0.897], [3.116, -1.167, 4.855], [-3.662, -3.508, 3.385], [1.383, 0.917, -1.011], [-0.44, 2.387, 1.773], [-1.168, 3.982, -2.026], [-1.854, -4.518, -6.004], [2.475, -3.058, -2.568], [-3.363, -2.357, -1.147], [8.576, 14.887, 14.878], [1.902, -1.019, -4.362], [2.379, 0.646, 1.045]],
 "work": [[94.0], [16.0], [36.0], [23.0], [82.0], [165.0], [77.0], [117.0], [24.0], [13.0], [207.0], [153.0], [10.0], [-1.0], [76.0], [4.0], [13.0], [46.0], [73.0], [8.0], [22.0], [2.0], [5.0], [14.0], [31.0], [107.0], [50.0], [9.0]]}

Sum of the work: 1474 zJ. Energy above the relaxed shape: 1585 zJ

N#Cc1ccc(CC(=O)C[C@@H](O)CCO)cc1

{"atoms": ["N", "C", "C", "C", "C", "C", "C", "C", "O", "C", "C", "O", "C", "C", "O", "C", "C", "H", "H", "H", "H", "H", "H", "H", "H", "H", "H", "H", "H", "H", "H", "H"],
 "positions": [[95.9, 491.3, -415.5], [86.8, 436.5, -320.4], [55.8, 358.9, -202.9], [-76.7, 334.7, -150.7], [-90.7, 262.0, -34.0], [15.2, 209.3, 41.1], [7.2, 143.7, 166.3], [49.8, 2.6, 144.5], [169.5, -33.9, 188.6], [-37.1, -97.2, 70.2], [39.7, -226.6, 18.2], [88.1, -302.0, 137.0], [-51.6, -321.8, -49.8], [-166.4, -375.6, 22.3], [-122.4, -473.3, 120.2], [150.1, 239.4, -3.6], [168.4, 313.3, -116.7], [-152.9, 370.0, -205.4], [-196.3, 237.3, -8.8], [-105.0, 137.0, 195.3], [53.6, 182.2, 253.7], [-110.9, -130.6, 138.9], [-80.2, -44.5, -7.4], [114.0, -189.2, -34.1], [141.7, -237.3, 191.3], [1.1, -395.6, -90.8], [-86.8, -266.1, -137.5], [-228.9, -293.0, 71.0], [-225.7, -435.4, -45.4], [-46.3, -435.1, 164.0], [238.2, 215.4, 47.3], [276.8, 341.1, -155.5]],
 "relaxed_positions": [[95.9, 490.8, -416.4], [79.8, 432.2, -317.8], [59.8, 359.3, -195.9], [-69.5, 331.8, -151.7], [-88.1, 261.0, -33.8], [21.1, 217.3, 41.0], [2.0, 137.9, 168.0], [54.8, -2.8, 147.5], [165.2, -34.1, 187.4], [-34.6, -99.0, 73.2], [38.3, -224.5, 27.0], [88.2, -296.8, 138.9], [-50.4, -318.3, -53.5], [-166.0, -379.4, 24.2], [-124.2, -473.4, 120.9], [150.2, 245.2, -4.4], [170.1, 315.7, -121.9], [-154.2, 366.0, -209.3], [-188.5, 240.0, 0.6], [-103.9, 134.3, 193.8], [57.6, 182.8, 250.0], [-116.7, -125.2, 140.6], [-79.1, -46.4, -11.7], [122.3, -193.4, -36.0], [149.0, -237.6, 184.5], [11.5, -399.2, -92.5], [-89.9, -263.0, -139.2], [-226.8, -300.6, 70.5], [-231.1, -432.9, -44.8], [-47.7, -435.5, 165.2], [235.3, 210.8, 53.0], [269.9, 337.4, -156.9]],
 "forces": [[1.537, 6.409, -10.716], [-2.656, -7.048, 11.174], [1.418, -1.329, 5.008], [8.399, -0.884, -0.103], [-2.006, -1.728, 0.879], [4.023, 5.012, -4.415], [-6.84, -4.315, 3.221], [8.994, -4.461, 3.201], [-8.038, 2.338, -2.862], [3.73, -1.979, 1.778], [-5.904, -0.869, 9.13], [1.207, 3.071, -0.346], [-1.814, 6.288, -1.878], [-1.355, -0.942, 3.734], [-1.299, 0.749, -0.728], [-4.034, 0.936, -1.153], [1.033, 2.643, -5.777], [-4.635, 1.651, -2.517], [1.532, 0.404, 0.477], [2.401, 0.138, -0.555], [1.5, 1.096, 0.426], [-1.473, -0.185, 1.0], [-1.995, 1.46, -2.934], [6.198, 1.664, -4.54], [-1.187, -1.407, -1.57], [3.704, -5.206, -2.212], [-0.507, 0.006, -0.09], [0.956, -1.891, -1.017], [-0.737, 0.388, -0.239], [0.423, 0.295, 0.204], [1.275, -1.2, 1.836], [-3.853, -1.098, 1.586]],
 "work": [[3.0], [39.0], [20.0], [32.0], [-2.0], [32.0], [33.0], [39.0], [19.0], [9.0], [43.0], [8.0], [13.0], [5.0], [1.0], [3.0], [19.0], [5.0], [9.0], [2.0], [3.0], [5.0], [4.0], [27.0], [1.0], [31.0], [1.0], [8.0], [2.0], [0.0], [6.0], [14.0]]}

Sum of the work: 433 zJ. Energy above the relaxed shape: 438 zJ

C[S@@](=O)[C@@H](O)C(=O)CCF

{"atoms": ["C", "S", "O", "C", "O", "C", "O", "C", "C", "F", "H", "H", "H", "H", "H", "H", "H", "H", "H"],
 "positions": [[17.7, 36.7, 270.4], [37.9, 104.6, 126.5], [159.3, 72.2, 82.4], [-81.9, 8.5, 25.6], [-205.1, 27.0, 91.6], [-89.4, 48.4, -111.7], [-175.1, 101.1, -160.7], [42.8, 18.8, -200.7], [101.3, -106.0, -160.0], [17.2, -225.6, -186.1], [90.4, 111.6, 344.8], [41.3, -55.2, 275.9], [-85.0, 54.6, 305.4], [-45.1, -93.4, 55.0], [-252.7, 80.6, 21.5], [3.0, 20.1, -295.1], [126.0, 101.0, -195.4], [174.2, -142.8, -243.3], [150.6, -126.1, -61.0]],
 "relaxed_positions": [[15.9, 43.4, 282.2], [42.3, 115.2, 120.1], [176.3, 69.9, 74.5], [-82.2, 6.6, 35.8], [-206.3, 30.5, 92.3], [-83.4, 41.0, -112.6], [-183.7, 93.3, -156.3], [37.2, 14.3, -198.6], [103.3, -118.9, -171.9], [7.6, -219.7, -180.5], [80.7, 97.3, 350.8], [44.1, -61.5, 278.1], [-88.5, 56.0, 309.7], [-49.0, -96.2, 52.5], [-257.7, 74.7, 22.7], [5.3, 23.2, -302.2], [110.7, 92.5, -177.4], [179.7, -139.3, -246.5], [147.6, -122.3, -72.7]],
 "forces": [[-2.586, 10.522, 10.148], [-15.582, 10.861, -1.871], [18.75, -4.839, -6.702], [-0.923, -3.307, 7.291], [-1.304, 1.644, -2.807], [16.21, -5.807, 0.605], [-12.897, 7.059, -5.296], [-0.501, 4.064, 5.719], [5.277, -8.685, -4.145], [-0.868, 2.509, 1.654], [-3.096, -3.875, -3.232], [3.198, -10.729, 0.957], [0.518, -0.181, -0.062], [-0.691, 0.692, -2.049], [0.008, -1.094, 2.147], [-0.943, -0.482, -4.014], [-2.748, -2.125, 0.47], [-0.369, 2.368, 2.742], [-1.455, 1.406, -1.551]],
 "work": [[97.0], [29.0], [191.0], [40.0], [3.0], [70.0], [16.0], [-2.0], [86.0], [16.0], [33.0], [39.0], [-1.0], [3.0], [4.0], [12.0], [34.0], [-1.0], [14.0]]}

Sum of the work: 686 zJ. Energy above the relaxed shape: 659 zJ